## Conformers, computed (isolated molecules, atoms numbered as in the SMILES, hydrogens last, from a machine-learned potential, ±0.1 kcal/mol)

### O=C(c1ccccn1)[C@H]1CCC[C@@H]2CCCC[C@H]2CC1

conformer: shape | relative energy (kcal/mol)
- 1: O1-C2-C3-C4 -3°; O1-C2-C9-C10 -19°; C12 on C13 equatorial; C19 on C18 equatorial | 0.00
- 2: O1-C2-C3-C4 5°; O1-C2-C9-C10 -99°; C12 on C13 equatorial; C19 on C18 equatorial | 0.46
- 3: O1-C2-C3-C4 4°; O1-C2-C9-C10 -102°; C12 on C13 equatorial; C19 on C18 equatorial | 0.51
- 4: O1-C2-C3-C4 2°; O1-C2-C9-C10 -98°; C12 on C13 equatorial; C19 on C18 equatorial | 1.69

### O=C(c1ccccn1)[C@H]1CCC[C@@H]2CCCC[C@@H]2CC1

- 1: O1-C2-C3-C4 3°; O1-C2-C9-C10 -98°; C12 on C13 axial; C19 on C18 equatorial | 0.00
- 2: O1-C2-C3-C4 -6°; O1-C2-C9-C10 -23°; C12 on C13 axial; C19 on C18 equatorial | 0.40
- 3: O1-C2-C3-C4 6°; O1-C2-C9-C10 -105° | 2.88
- 4: O1-C2-C3-C4 4°; O1-C2-C9-C10 -105° | 4.70

### O=C(c1ccccn1)N(CO)c1nncc(F)n1

- 1: O1-C2-C3-C4 -28°; O1-C2-N9-C10 -11°; C2-N9-C10-O11 74°; N9-C10-O11-H25 -68°; C2-N9-C12-N13 -27°; hydrogen bond O11-H···O1 2.30 Å | 0.00
- 2: O1-C2-C3-C4 -29°; O1-C2-N9-C10 -12°; C2-N9-C10-O11 74°; N9-C10-O11-H25 -68°; C2-N9-C12-N13 156°; hydrogen bond O11-H···O1 2.26 Å | 0.41
- 3: O1-C2-C3-C4 -32°; O1-C2-N9-C10 -26°; C2-N9-C10-O11 -95°; N9-C10-O11-H25 -67°; C2-N9-C12-N13 -33° | 1.31
- 4: O1-C2-C3-C4 35°; O1-C2-N9-C10 24°; C2-N9-C10-O11 -123°; N9-C10-O11-H25 -77°; C2-N9-C12-N13 -165°; hydrogen bond O11-H···N13 2.25 Å | 1.80

### O=C(c1cccnc1)[C@H](Br)[C@H](O)[C@H]1CC[C@@H]2NCC[C@H]2C1

- 1: O1-C2-C3-C4 173°; O1-C2-C9-Br10 110°; C2-C9-C11-O12 -59°; C9-C11-O12-H28 74°; C9-C11-C13-C14 59°; C11 on C13 equatorial; N17 on C16 equatorial; C19 on C20 equatorial; hydrogen bond O12-H···O1 2.16 Å | 0.00
- 2: O1-C2-C3-C4 3°; O1-C2-C9-Br10 98°; C2-C9-C11-O12 -43°; C9-C11-O12-H28 69°; C9-C11-C13-C14 -176°; C11 on C13 equatorial; N17 on C16 equatorial; C19 on C20 equatorial; hydrogen bond O12-H···O1 2.02 Å | 2.67
- 3: O1-C2-C3-C4 -165°; O1-C2-C9-Br10 92°; C2-C9-C11-O12 52°; C9-C11-O12-H28 -41°; C9-C11-C13-C14 -69°; C11 on C13 equatorial; N17 on C16 equatorial; C19 on C20 equatorial; hydrogen bond O12-H···O1 1.91 Å | 3.02
- 4: O1-C2-C3-C4 -16°; O1-C2-C9-Br10 -110°; C2-C9-C11-O12 -46°; C9-C11-O12-H28 -68°; C9-C11-C13-C14 61°; C11 on C13 equatorial; N17 on C16 equatorial; C19 on C20 equatorial | 3.86

### O=C(c1cccnc1)[C@H](Br)[C@H](O)[C@H]1CC[C@@H]2NCC[C@@H]2C1

- 1: O1-C2-C3-C4 175°; O1-C2-C9-Br10 109°; C2-C9-C11-O12 -59°; C9-C11-O12-H28 74°; C9-C11-C13-C14 61°; C11 on C13 equatorial; N17 on C16 equatorial; C19 on C20 axial; hydrogen bond O12-H···O1 2.17 Å | 0.00
- 2: O1-C2-C3-C4 -170°; O1-C2-C9-Br10 97°; C2-C9-C11-O12 64°; C9-C11-O12-H28 -55°; C9-C11-C13-C14 -172°; C11 on C13 equatorial; N17 on C16 equatorial; C19 on C20 axial; hydrogen bond O12-H···O1 2.05 Å | 1.13
- 3: O1-C2-C3-C4 -4°; O1-C2-C9-Br10 108°; C2-C9-C11-O12 -58°; C9-C11-O12-H28 72°; C9-C11-C13-C14 56°; C11 on C13 axial; N17 on C16 axial; C19 on C20 equatorial; hydrogen bond O12-H···O1 2.13 Å | 1.26
- 4: O1-C2-C3-C4 -164°; O1-C2-C9-Br10 91°; C2-C9-C11-O12 51°; C9-C11-O12-H28 -39°; C9-C11-C13-C14 64°; hydrogen bond O12-H···O1 1.92 Å | 3.64
- 5: O1-C2-C3-C4 -173°; O1-C2-C9-Br10 100°; C2-C9-C11-O12 61°; C9-C11-O12-H28 -55°; C9-C11-C13-C14 174°; hydrogen bond O12-H···O1 2.00 Å | 4.92

### O=C(c1cccnc1)[C@H](Br)[C@@H](O)[C@H]1CC[C@H]2NCC[C@@H]2C1

- 1: O1-C2-C3-C4 -2°; O1-C2-C9-Br10 107°; C2-C9-C11-O12 60°; C9-C11-O12-H28 -56°; C9-C11-C13-C14 56°; hydrogen bond O12-H···O1 1.99 Å | 0.00
- 2: O1-C2-C3-C4 180°; O1-C2-C9-Br10 106°; C2-C9-C11-O12 60°; C9-C11-O12-H28 -57°; C9-C11-C13-C14 55°; hydrogen bond O12-H···O1 1.99 Å | 0.30
- 3: O1-C2-C3-C4 -179°; O1-C2-C9-Br10 106°; C2-C9-C11-O12 61°; C9-C11-O12-H28 -56°; C9-C11-C13-C14 57°; hydrogen bond O12-H···O1 1.98 Å | 0.44
- 4: O1-C2-C3-C4 -174°; O1-C2-C9-Br10 97°; C2-C9-C11-O12 176°; C9-C11-O12-H28 -60°; C9-C11-C13-C14 179° | 0.47
- 5: O1-C2-C3-C4 166°; O1-C2-C9-Br10 -111°; C2-C9-C11-O12 -172°; C9-C11-O12-H28 -58°; C9-C11-C13-C14 177° | 1.40